# Reaction enthalpies from bond strengths (calculated, gas phase, 298.15 K, bond dissociation enthalpies in kcal/mol, ±0.5 kcal/mol)

COC(=O)CC#CCS + O (water) → COC(=O)CC#CO + CS (methanethiol): ΔH 19.0 kcal/mol
  broken: C-C in COC(=O)CC#CCS 117.3, O-H in O (water) 118.6
  formed: C-O in COC(=O)CC#CO 122.1, C-H in CS (methanethiol) 94.8

COCC#CCC=O + Br (hydrogen bromide) → COCBr + C#CCC=O: ΔH 3.9 kcal/mol
  broken: C-C in COCC#CCC=O 119.7, Br-H in Br (hydrogen bromide) 87.2
  formed: C-Br in COCBr 69.3, C-H in C#CCC=O 133.7